## Effects of one substituent, computed (gas phase, 298.15 K, ±0.5 kcal/mol)

### Bond dissociation enthalpy

substituent	molecule	product	bond dissociation enthalpy (kcal/mol)
chloro	O=C(CCl)CC1CC1	O=[C]CC1CC1 + [CH2]Cl	79.6
methoxy	COCC(=O)CC1CC1	[CH2]OC + O=[C]CC1CC1	78.6
bromo	O=C(CBr)CC1CC1	O=[C]CC1CC1 + [CH2]Br	81.3
benzyl	O=C(CCc1ccccc1)CC1CC1	O=[C]CC1CC1 + [CH2]Cc1ccccc1	85.2
methyl	CCC(=O)CC1CC1	[CH2]C + O=[C]CC1CC1	83.4
aminomethyl	NCCC(=O)CC1CC1	[CH2]CN + O=[C]CC1CC1	85.3
isopropyl	CC(C)CC(=O)CC1CC1	[CH2]C(C)C + O=[C]CC1CC1	84.0
amino	NCC(=O)CC1CC1	[CH2]N + O=[C]CC1CC1	76.7
vinyl	C=CCC(=O)CC1CC1	[CH2]C=C + O=[C]CC1CC1	68.6
H	(2-oxopropyl)cyclopropane (CC(=O)CC1CC1)	[CH3] + O=[C]CC1CC1	84.1
acetyl	CC(=O)CC(=O)CC1CC1	[CH2]C(C)=O + O=[C]CC1CC1	77.7
ethyl	CCCC(=O)CC1CC1	[CH2]CC + O=[C]CC1CC1	83.7

substituent	molecule	product	bond dissociation enthalpy (kcal/mol)
benzyl	PCCc1ccccc1	[PH]CCc1ccccc1 + [H]	81.9
dimethylphosphino	CP(C)CP	CP(C)C[PH] + [H]	80.9
4-methoxyphenyl	COc1ccc(CP)cc1	COc1ccc(C[PH])cc1 + [H]	81.4
isopropyl	CC(C)CP	CC(C)C[PH] + [H]	81.1
chloromethyl	PCCCl	[PH]CCCl + [H]	82.3
fluoro	FCP	FC[PH] + [H]	82.5
acetoxy	CC(=O)OCP	CC(=O)OC[PH] + [H]	82.4
allyl	C=CCCP	C=CCC[PH] + [H]	81.8
amino	NCP	NC[PH] + [H]	81.8
methoxymethyl	COCCP	COCC[PH] + [H]	82.1
methoxy	COCP	COC[PH] + [H]	82.1
4-(trifluoromethyl)phenyl	FC(F)(F)c1ccc(CP)cc1	FC(F)(F)c1ccc(C[PH])cc1 + [H]	81.7

### Proton affinity

substituent	molecule	product	proton affinity (kcal/mol)
methylthio	CSCC(C)OC(=O)CCCO	CSCC(C)OC(=[OH+])CCCO	218.2
phenoxy	CC(COc1ccccc1)OC(=O)CCCO	CC(COc1ccccc1)OC(=[OH+])CCCO	216.2
H	CC(C)OC(=O)CCCO	CC(C)OC(=[OH+])CCCO	218.3
mercapto	CC(CS)OC(=O)CCCO	CC(CS)OC(=[OH+])CCCO	218.8
4-cyanophenyl	CC(Cc1ccc(C#N)cc1)OC(=O)CCCO	CC(Cc1ccc(C#N)cc1)OC(=[OH+])CCCO	214.2
difluoromethyl	CC(CC(F)F)OC(=O)CCCO	CC(CC(F)F)OC(=[OH+])CCCO	219.1
benzyl	CC(CCc1ccccc1)OC(=O)CCCO	CC(CCc1ccccc1)OC(=[OH+])CCCO	220.8